Conformers of C=C(/C=C\C(=O)O)C(=O)OC, calculated (isolated molecules, atoms numbered as in the SMILES, hydrogens last, ±0.1 kcal/mol):

| conformer | shape | energy above the lowest (kcal/mol) |
| --- | --- | --- |
| 1 | C1-C2-C3-C4 144°; C3-C4-C5-O6 -15°; C4-C5-O7-H16 179°; C1-C2-C8-O9 145°; C2-C8-O10-C11 179° | 0.00 |
| 2 | C1-C2-C3-C4 -35°; C3-C4-C5-O6 15°; C4-C5-O7-H16 180°; C1-C2-C8-O9 -173°; C2-C8-O10-C11 180° | 0.18 |
| 3 | C1-C2-C3-C4 -44°; C3-C4-C5-O6 16°; C4-C5-O7-H16 180°; C1-C2-C8-O9 3°; C2-C8-O10-C11 -180° | 0.69 |
| 4 | C1-C2-C3-C4 -147°; C3-C4-C5-O6 -151°; C4-C5-O7-H16 180°; C1-C2-C8-O9 23°; C2-C8-O10-C11 -179° | 0.81 |
| 5 | C1-C2-C3-C4 -146°; C3-C4-C5-O6 -157°; C4-C5-O7-H16 -180°; C1-C2-C8-O9 -152°; C2-C8-O10-C11 -176° | 1.52 |